## Enthalpies of isomers, computed (gas phase, 298.15 K)

### C6H11NO4S (±0.02 eV)

isomer	enthalpy above the lowest of these (eV)
C=CCNC(=O)COS(C)(=O)=O	0.000
CS(=O)(=O)CC(=O)NC[C@H]1CO1	0.478
CCCC(=O)O/N=C/S(C)(=O)=O	1.492
CSCC(=O)O[C@H](C)C[N+](=O)[O-]	1.812

### C12H17N (±0.02 eV)

isomer	enthalpy above the lowest of these (eV)
CC(C)(C)/C=C/c1ccc(N)cc1	0.000
C=C(C)CCCc1ccc(N)cc1	0.179
CC(C)(C)/C=N/Cc1ccccc1	0.256
CC(C)C/N=C/Cc1ccccc1	0.288
CCC/C=N/CCc1ccccc1	0.327
CCC/N=C/CCc1ccccc1	0.340
CC(C)C/C=N/Cc1ccccc1	0.357
NCC/C=C/CCc1ccccc1	0.448
C=CC[C@H](N)CCc1ccccc1	0.465
Nc1ccc(CCCC2CC2)cc1	0.600
N[C@H](Cc1ccccc1)CC1CC1	0.719
c1cc(CCCC2CCC2)ccn1	0.778

### C5H10BNO3 (±0.009 eV)

isomer	enthalpy above the lowest of these (eV)
NC(=O)[C@H]1CC[C@@H]1B(O)O	0.000
NC(=O)[C@H]1CC[C@H]1B(O)O	0.066

### C4H5FN2 (±0.014 eV)

isomer	enthalpy above the lowest of these (eV)
Cc1nc(F)c[nH]1	0.000
Cc1c[nH]c(F)n1	0.011
Cc1cnc(F)[nH]1	0.038
Cc1cc(F)n[nH]1	0.515
FCc1cc[nH]n1	0.672
FCc1ccn[nH]1	0.704

### C10H10F3NO2S (±0.012 eV)

isomer	enthalpy above the lowest of these (eV)
C[S@](=O)C[C@H](N=O)c1ccc(C(F)(F)F)cc1	0.000
C[S@](=O)C[C@@H](N=O)c1ccc(C(F)(F)F)cc1	0.031

### C14H17N3O2 (±0.013 eV)

isomer	enthalpy above the lowest of these (eV)
C[C@H]1NCCC[C@@H]1OC(=O)c1cccc2nc[nH]c12	0.000
C[C@H]1NCCC[C@H]1OC(=O)c1cccc2nc[nH]c12	0.001

### C8H14O2 (±0.02 eV)

isomer	enthalpy above the lowest of these (eV)
CC(=O)O[C@H]1CCC[C@@H]1C	0.000
C=CCCCCCC(=O)O	0.498
CO[C@H]1CCC(=O)[C@H](C)C1	0.787
C=CC(C)(C)CC(=O)OC	0.826
CC/C=C/C(=O)CCOC	1.651
CC(C)(C)C(=O)C[C@H]1CO1	1.696
C=CCCC(=O)CCOC	1.782
C=C[C@H](CC=O)CCOC	2.032
COCC(=O)CC1CCC1	2.050
OCCC1=C[C@H](CCO)C1	2.257
CC#CC[C@](O)(CC)OC	2.257
CC(C)(C)[C@H]1C=CCOO1	3.681

### C10H13NO (±0.01 eV)

isomer	enthalpy above the lowest of these (eV)
Cc1ccc([C@H]2C[N@]2CO)cc1	0.000
Cc1ccc([C@H]2C[N@@]2CO)cc1	0.115